Enthalpies of isomers of C16H28N2O3S, calculated (gas phase, 298.15 K, ±0.9 kcal/mol)

| isomer | enthalpy above the lowest of these (kcal/mol) |
| --- | --- |
| C[C@H]([C@@H]1NCCC[C@H]1C(N)=O)[C@H]1OCO[C@H]2CCCCS[C@@H]12 | 0.0 |
| CC[C@H]1CC[C@H](C(=O)N2CCCC2)[C@@H](S(=O)(=O)NC2CC2)C1 | 10.0 |
| C[C@]1(CS[C@H]2C[C@H]3CCC[C@H]3CCCN2)CCON1C(=O)O | 30.0 |